Electron affinities of radicals (computed, gas phase, 298.15 K, from a machine-learned potential, ±2 kJ/mol)

radical: anion; electron affinity (kJ/mol)
CO[CH]C(=O)ON=CO: CO[CH-]C(=O)ON=CO; 164
COC=NOC(=O)[CH]NC(C)=O: COC=NOC(=O)[CH-]NC(C)=O; 175
[CH2]C(=O)ON=COC: [CH2-]C(=O)ON=COC; 182
COc1ccc([CH]C(=O)ON=CN)cc1: COc1ccc([CH-]C(=O)ON=CN)cc1; 182
[CH2]C(=O)NCC(=O)ON=COC: [CH2-]C(=O)NCC(=O)ON=COC; 185
CP(C)C=NOC(=O)[CH]C(C)(C)C: CP(C)C=NOC(=O)[CH-]C(C)(C)C; 191
COC=NOC(=O)C[CH]C(=O)O: COC=NOC(=O)C[CH-]C(=O)O; 205
COC[CH]C(=O)ON=Cc1ccc(C)cc1: COC[CH-]C(=O)ON=Cc1ccc(C)cc1; 213
COC[CH]C(=O)ON=CS: COC[CH-]C(=O)ON=CS; 216
COc1ccc([CH]C(=O)ON=CC(F)(F)F)cc1: COc1ccc([CH-]C(=O)ON=CC(F)(F)F)cc1; 225
COc1ccc(CC(=O)ON=C[NH])cc1: COc1ccc(CC(=O)ON=C[NH-])cc1; 249
COC[CH]C(=O)ON=Cc1ccc([N+](=O)[O-])cc1: COC[CH-]C(=O)ON=Cc1ccc([N+](=O)[O-])cc1; 251
COC=NOC(=O)[CH]CC(=O)O: COC=NOC(=O)[CH-]CC(=O)O; 259
COc1ccc(C=NOC(=O)[CH]C(F)(F)F)cc1: COc1ccc(C=NOC(=O)[CH-]C(F)(F)F)cc1; 280
COCC=NOC(=O)[CH]c1ccc([N+](=O)[O-])cc1: COCC=NOC(=O)[CH-]c1ccc([N+](=O)[O-])cc1; 284
COC=NOC(=O)C[N]C(C)=O: COC=NOC(=O)C[N-]C(C)=O; 301
COCCC(=O)ON=C[S]: COCCC(=O)ON=C[S-]; 310
COCC(=O)ON=C[O]: COCC(=O)ON=C[O-]; 312
COC=NOC(=O)CCC([O])=O: COC=NOC(=O)CCC(=O)[O-]; 368